Tautomers (computed, gas phase, 298.15 K, machine-learned potential, ±0.7 kcal/mol)

tautomer A: tautomer B | ΔH (A to B) (kcal/mol) | ΔG (A to B) (kcal/mol)
C=C(O)Oc1c[nH]c2cc(C(C)(C)C)ccc12: CC(=O)Oc1c[nH]c2cc(C(C)(C)C)ccc12 | -27.4 | -27.7
C=C(O)Oc1c[nH]c2cc(C(C)C)ccc12: CC(=O)Oc1c[nH]c2cc(C(C)C)ccc12 | -27.4 | -27.7
C=C(O)OC1=c2ccc(=CO)cc2N=C1: CC(=O)Oc1c[nH]c2cc(C=O)ccc12 | -54.6 | -55.0
CC(=O)OC1=c2ccc(=CO)cc2N=C1: CC(=O)Oc1c[nH]c2cc(C=O)ccc12 | -29.4 | -29.4
C=C(O)Oc1c[nH]c2cc(C=O)ccc12: CC(=O)Oc1c[nH]c2cc(C=O)ccc12 | -27.0 | -27.5
CC(=O)OC1=C2C=CC(C=O)C=C2N=C1: CC(=O)Oc1c[nH]c2cc(C=O)ccc12 | -36.1 | -35.5